Computed positions (Å) and forces (eV/Å, ±0.009), one bond to hydrogen stretched or pressed. Atoms in the order of the SMILES, hydrogens last

molecule,bond,relaxed length (Å),length (Å),"force on H, away from its neighbour (eV/Å)",energy above the relaxed shape (eV)
C#C[C@H](CN)C[Si](C)(C)C,C3–H12,1.10,0.96,6.13,0.35
CCC/C(=N\O)C(N)=O,C2–H14,1.09,1.19,-2.59,0.16
COCC1C=CNC=C1,C1–H12,1.09,1.40,-4.56,1.01
C=C([SiH3])/C=C/[Si](C)(C)C,C4–H15,1.09,1.01,3.68,0.15
O=[N+]([O-])/C=C/Cc1ccc([N+](=O)[O-])cc1,C9–H21,1.07,1.39,-4.95,1.07
CC(=O)OC(C)OC(C)=O,C5–H14,1.09,1.00,3.83,0.15
C=CC[C@H]1C(=O)NC(=O)[C@H]1Cc1ccccc1,C1–H19,1.08,1.30,-4.21,0.56

# C#C[C@H](CN)C[Si](C)(C)C

atom x y z Fx Fy Fz
C1 2.41 -0.10 1.65 -0.04 0.00 -0.08
C2 1.84 -0.02 0.59 0.08 0.09 0.18
C3 1.20 0.11 -0.72 0.55 5.32 2.23
C4 2.11 0.92 -1.66 0.00 0.14 0.03
N5 3.44 0.38 -1.88 0.01 -0.03 0.00
C6 -0.20 0.75 -0.61 0.01 0.09 0.06
Si7 -1.47 -0.16 0.44 0.00 0.01 -0.01
C8 -1.30 0.27 2.24 0.01 0.02 0.01
C9 -3.17 0.35 -0.16 -0.01 -0.02 0.01
C10 -1.25 -2.00 0.20 0.05 0.00 0.01
H11 2.90 -0.18 2.59 0.01 0.00 0.02
H12 1.11 -0.78 -1.08 -0.61 -5.62 -2.37
H13 2.20 1.93 -1.27 0.01 0.01 -0.02
H14 1.60 0.99 -2.63 0.00 -0.01 0.00
H15 3.39 -0.54 -2.29 0.01 0.00 0.00
H16 3.92 0.29 -0.99 0.00 0.00 0.00
H17 -0.60 0.83 -1.63 -0.01 0.00 -0.02
H18 -0.09 1.77 -0.24 -0.02 0.01 0.00
H19 -2.09 -0.21 2.83 0.00 -0.01 0.00
H20 -0.34 -0.05 2.64 -0.01 0.01 0.00
H21 -1.38 1.35 2.40 0.00 -0.02 0.00
H22 -3.32 0.09 -1.20 0.00 0.00 -0.01
H23 -3.95 -0.13 0.43 0.00 0.00 -0.01
H24 -3.31 1.43 -0.06 0.00 0.01 0.00
H25 -1.33 -2.29 -0.85 0.00 0.00 -0.01
H26 -0.28 -2.33 0.57 -0.03 0.01 -0.01
H27 -2.02 -2.56 0.75 -0.01 -0.01 0.01

# CCC/C(=N\O)C(N)=O

atom x y z Fx Fy Fz
C1 -2.76 0.14 -0.67 0.00 -0.12 0.02
C2 -1.29 -0.27 -0.66 0.19 -2.26 0.29
C3 -0.53 0.43 0.47 -0.02 -0.10 0.01
C4 0.91 0.03 0.48 0.01 -0.04 0.01
N5 1.42 -0.98 1.07 -0.01 0.02 -0.02
O6 0.45 -1.71 1.77 0.04 -0.03 0.03
C7 1.88 0.85 -0.34 0.02 -0.01 0.02
N8 3.17 0.46 -0.29 -0.02 0.03 -0.02
O9 1.48 1.80 -0.99 0.00 0.02 -0.02
H10 -3.30 -0.36 -1.47 0.00 0.01 0.00
H11 -3.24 -0.12 0.28 -0.01 0.00 0.00
H12 -2.86 1.21 -0.81 0.03 0.02 -0.01
H13 -0.83 0.00 -1.61 0.01 -0.10 0.00
H14 -1.19 -1.45 -0.53 -0.21 2.56 -0.30
H15 -0.97 0.17 1.43 0.01 0.00 -0.01
H16 -0.58 1.51 0.33 -0.02 -0.01 -0.02
H17 0.98 -2.41 2.17 -0.03 0.04 -0.02
H18 3.43 -0.36 0.23 0.01 -0.02 0.01
H19 3.84 0.96 -0.85 0.00 -0.01 0.01

# COCC1C=CNC=C1

atom x y z Fx Fy Fz
C1 -0.61 1.64 -2.76 -2.98 1.90 -0.89
O2 -0.74 1.46 -1.37 -0.23 0.20 -0.32
C3 0.33 0.72 -0.84 0.09 -0.05 -0.08
C4 0.10 0.54 0.66 -0.02 0.01 0.03
C5 1.30 -0.11 1.30 -0.01 0.00 -0.02
C6 1.29 -1.38 1.72 0.02 -0.02 0.02
N7 0.16 -2.19 1.63 -0.01 0.03 -0.02
C8 -1.06 -1.56 1.36 0.02 0.01 0.00
C9 -1.13 -0.29 0.93 0.00 -0.01 -0.01
H10 -0.59 0.68 -3.28 -0.27 0.13 -0.06
H11 0.31 2.19 -3.00 -0.22 0.20 -0.06
H12 -1.72 2.38 -3.20 3.62 -2.40 1.39
H13 1.28 1.24 -1.01 0.00 0.01 0.01
H14 0.39 -0.26 -1.32 0.00 0.00 0.00
H15 -0.04 1.54 1.07 0.00 -0.01 -0.01
H16 2.21 0.46 1.40 0.01 0.01 0.00
H17 2.16 -1.85 2.15 -0.02 0.01 -0.01
H18 0.13 -3.00 2.21 0.00 -0.01 0.01
H19 -1.93 -2.16 1.51 -0.01 -0.01 0.00
H20 -2.10 0.14 0.72 0.00 0.01 0.00

# C=C([SiH3])/C=C/[Si](C)(C)C

atom x y z Fx Fy Fz
C1 0.87 2.96 2.00 0.00 0.01 0.00
C2 -0.03 2.21 1.35 -0.09 0.04 0.00
Si3 -1.82 2.77 1.29 -0.01 0.00 0.01
C4 0.39 0.98 0.68 -3.40 0.73 -0.28
C5 -0.41 0.14 0.00 -0.07 0.02 -0.01
Si6 0.20 -1.42 -0.83 -0.02 0.02 0.00
C7 1.51 -0.98 -2.08 0.01 0.01 0.00
C8 -1.25 -2.26 -1.66 -0.02 0.00 -0.02
C9 0.94 -2.55 0.47 0.00 -0.03 0.00
H10 1.92 2.66 2.05 0.01 0.00 0.00
H11 0.61 3.88 2.51 0.00 -0.02 -0.01
H12 -2.26 2.98 -0.10 0.00 0.00 0.00
H13 -2.70 1.76 1.91 0.00 0.00 0.00
H14 -1.92 4.03 2.05 0.00 0.00 0.00
H15 1.37 0.76 0.76 3.59 -0.77 0.29
H16 -1.47 0.40 -0.07 -0.02 -0.01 -0.01
H17 2.34 -0.46 -1.61 0.00 0.00 -0.01
H18 1.90 -1.87 -2.57 0.00 0.00 0.01
H19 1.10 -0.32 -2.85 0.00 -0.01 0.01
H20 -0.94 -3.17 -2.16 0.00 0.01 0.01
H21 -2.02 -2.52 -0.94 0.01 0.00 0.00
H22 -1.70 -1.60 -2.41 0.01 -0.01 0.01
H23 1.33 -3.47 0.01 0.00 0.01 0.00
H24 1.77 -2.06 0.98 0.01 0.01 0.01
H25 0.20 -2.83 1.22 0.00 0.00 0.00

# O=[N+]([O-])/C=C/Cc1ccc([N+](=O)[O-])cc1

atom x y z Fx Fy Fz
O1 2.30 -4.15 -0.04 -0.01 0.02 0.01
N2 1.99 -3.22 0.69 0.01 -0.05 -0.02
O3 2.29 -3.12 1.87 0.00 0.01 0.01
C4 1.22 -2.11 0.14 -0.01 0.02 0.04
C5 0.84 -2.12 -1.13 0.00 0.00 -0.02
C6 0.05 -1.03 -1.79 0.06 0.02 -0.02
C7 -0.32 0.11 -0.88 -0.08 -0.01 0.04
C8 0.56 1.18 -0.70 0.24 0.20 -0.02
C9 0.25 2.22 0.16 2.72 3.28 0.50
C10 -0.96 2.17 0.85 0.23 0.29 0.06
N11 -1.30 3.27 1.76 0.12 0.12 0.01
O12 -2.37 3.21 2.34 -0.04 -0.02 0.01
O13 -0.49 4.18 1.88 -0.12 0.01 0.08
C14 -1.85 1.13 0.69 0.00 -0.05 -0.03
C15 -1.52 0.09 -0.17 -0.01 -0.02 0.00
H16 1.01 -1.35 0.88 0.00 -0.01 -0.01
H17 1.14 -2.97 -1.73 0.00 0.01 0.00
H18 0.62 -0.66 -2.64 -0.01 -0.01 0.01
H19 -0.86 -1.48 -2.20 -0.02 0.00 0.00
H20 1.50 1.20 -1.24 -0.02 -0.02 0.00
H21 1.11 3.30 0.36 -3.08 -3.82 -0.65
H22 -2.78 1.13 1.24 0.03 0.02 -0.01
H23 -2.21 -0.73 -0.30 0.00 0.00 0.00

# CC(=O)OC(C)OC(C)=O

atom x y z Fx Fy Fz
C1 0.85 2.93 1.28 0.02 -0.01 0.04
C2 0.39 1.90 0.29 0.05 -0.05 0.01
O3 -0.50 2.03 -0.50 -0.02 -0.01 -0.03
O4 1.12 0.76 0.41 0.04 0.08 0.08
C5 0.74 -0.29 -0.45 0.74 -1.32 3.31
C6 1.84 -1.32 -0.45 0.02 0.01 0.04
O7 -0.45 -0.83 0.12 -0.07 -0.07 0.05
C8 -1.33 -1.37 -0.77 0.01 0.03 0.03
C9 -2.61 -1.74 -0.08 -0.02 0.00 0.00
O10 -1.08 -1.51 -1.93 0.02 0.01 0.01
H11 1.90 3.15 1.10 -0.01 0.00 0.00
H12 0.77 2.52 2.29 0.00 0.01 -0.02
H13 0.26 3.82 1.18 -0.01 0.01 -0.01
H14 0.53 0.06 -1.36 -0.80 1.35 -3.49
H15 2.76 -0.88 -0.83 0.00 0.00 -0.01
H16 2.01 -1.67 0.57 0.01 -0.01 0.01
H17 1.55 -2.15 -1.08 0.00 -0.01 -0.01
H18 -3.08 -0.83 0.30 0.01 -0.02 -0.01
H19 -3.26 -2.23 -0.79 0.01 0.00 0.01
H20 -2.40 -2.39 0.77 0.00 0.01 -0.01

# C=CC[C@H]1C(=O)NC(=O)[C@H]1Cc1ccccc1

atom x y z Fx Fy Fz
C1 3.88 -0.72 -0.15 2.69 0.18 2.67
C2 2.66 -0.26 0.10 0.15 0.04 0.21
C3 1.54 -0.31 -0.90 0.00 -0.02 -0.02
C4 0.42 -1.31 -0.56 0.01 -0.01 -0.02
C5 1.07 -2.67 -0.34 -0.01 0.00 0.03
O6 1.60 -3.37 -1.16 0.02 -0.01 -0.03
N7 1.02 -2.94 1.02 -0.02 0.01 0.03
C8 0.34 -1.98 1.76 0.03 -0.03 -0.01
O9 0.28 -1.94 2.96 0.00 0.00 -0.01
C10 -0.34 -1.06 0.76 -0.01 0.02 0.02
C11 -0.51 0.36 1.26 -0.02 -0.02 0.00
C12 -1.39 1.20 0.36 0.00 0.02 -0.02
C13 -2.71 0.84 0.11 -0.01 -0.03 0.02
C14 -3.51 1.61 -0.72 0.04 0.05 -0.02
C15 -3.01 2.76 -1.32 -0.03 -0.03 0.02
C16 -1.69 3.14 -1.06 -0.01 0.01 -0.02
C17 -0.89 2.36 -0.23 0.03 0.00 0.02
H18 4.14 -1.15 -1.11 0.17 -0.02 0.08
H19 4.82 -0.66 0.75 -3.03 -0.19 -2.92
H20 2.44 0.15 1.08 -0.02 0.00 0.00
H21 1.09 0.68 -1.02 0.02 0.01 0.01
H22 1.95 -0.60 -1.87 0.00 -0.01 -0.03
H23 -0.25 -1.37 -1.41 0.00 0.00 0.00
H24 1.51 -3.71 1.44 0.00 0.00 0.00
H25 -1.34 -1.50 0.64 0.00 0.00 -0.01
H26 -0.95 0.30 2.26 0.00 0.00 -0.01
H27 0.45 0.85 1.38 0.01 0.01 0.00
H28 -3.12 -0.05 0.57 0.00 0.01 0.00
H29 -4.54 1.31 -0.91 -0.02 -0.01 0.00
H30 -3.63 3.36 -1.96 0.01 0.00 0.00
H31 -1.29 4.03 -1.51 0.00 -0.01 0.00
H32 0.13 2.67 -0.03 -0.01 0.00 0.00